# Calculated heats of reaction (gas phase, 298.15 K, ±3 kJ/mol)

{"reaction": "CC(=O)OC1CC(C#N)C(=O)O1 + methane (C) → ethane (CC) + N#CC1CC(OC=O)OC1=O", "type": "exchange of groups with methane", "reaction_enthalpy_kj_per_mol": 47.7, "delta_g_kj_per_mol": 46.5, "log10_k": -8.1}
{"reaction": "CC(=O)OC1CC(C#N)C(=O)O1 + water (O) → CC(=O)OC1CC(C(N)=O)C(=O)O1", "type": "addition of water to the C≡N bond", "reaction_enthalpy_kj_per_mol": -104.4, "delta_g_kj_per_mol": -55.0, "log10_k": 9.6}
{"reaction": "CC(=O)OC1CC(C#N)C(=O)O1 + chlorine (ClCl) → CC(=O)OC1(Cl)CC(C#N)C(=O)O1 + hydrogen chloride (Cl)", "type": "chlorination of a saturated carbon", "reaction_enthalpy_kj_per_mol": -108.8, "delta_g_kj_per_mol": -104.6, "log10_k": 18.3}
{"reaction": "CC(=O)OC1CC(C#N)C(=O)O1 + chlorine (ClCl) → CC(=O)OC1OC(=O)C(C#N)C1Cl + hydrogen chloride (Cl)", "type": "chlorination of a saturated carbon", "reaction_enthalpy_kj_per_mol": -102.3, "delta_g_kj_per_mol": -99.3, "log10_k": 17.4}
{"reaction": "CC(=O)OC1CC(C#N)C(=O)O1 + water (O) → acetic acid (CC(=O)O) + N#CC1CC(O)OC1=O", "type": "hydrolysis of the C(=O)-O bond", "reaction_enthalpy_kj_per_mol": -2.7, "delta_g_kj_per_mol": -8.4, "log10_k": 1.5}